**Calculated conformers of CC[C@@]1(S(C)(=O)=O)C[C@@H](Cl)[C@](N)(C(=O)O)CC[C@@H]2CCC[C@H]21 (isolated molecules, atoms numbered as in the SMILES, hydrogens last, machine-learned potential, ±0.1 kcal/mol)**

conformer  shape                                                                                                  ΔE (kcal/mol)
1          C1-C2-C3-S4 -66°; C2-C3-S4-C5 83°; C9-C11-N12-H34 177°; C9-C11-C13-O14 -41°; C11-C13-O15-H36 177°      0.00
2          C1-C2-C3-S4 -72°; C2-C3-S4-C5 -163°; C9-C11-N12-H34 180°; C9-C11-C13-O14 137°; C11-C13-O15-H36 -179°   0.09
3          C1-C2-C3-S4 72°; C2-C3-S4-C5 70°; C9-C11-N12-H34 -179°; C9-C11-C13-O14 -51°; C11-C13-O15-H36 178°      1.20
4          C1-C2-C3-S4 -176°; C2-C3-S4-C5 -55°; C9-C11-N12-H34 -178°; C9-C11-C13-O14 136°; C11-C13-O15-H36 -179°  1.63